Computed forces (kJ/mol/Å, ±0.9) and positions (Å), distorted molecules. Atoms in the order of the SMILES, hydrogens last

O=C1OC[C@@H](CO)[C@@H]1[C@H]1CO1

Energy above the relaxed shape: 214.1 kJ/mol

O1: force (-339.6, -149.7, -231.3); at (1.549, 2.505, 1.058)
C2: force (555.1, 163.3, 337.9); at (0.639, 1.947, 0.352)
O3: force (-229.1, 185.4, -98.9); at (-0.396, 2.551, -0.100)
C4: force (-150.9, -307.9, 554.7); at (-1.266, 1.697, -0.886)
C5: force (388.2, -99.3, -486.4); at (-0.882, 0.263, -0.265)
C6: force (-156.2, 320.0, -4.7); at (-1.063, -0.974, -1.346)
O7: force (-19.6, 86.5, -50.3); at (-0.784, -2.230, -0.821)
C8: force (-301.9, -208.2, 127.2); at (0.719, 0.552, -0.076)
C9: force (185.3, -117.2, 120.7); at (1.462, -0.337, 0.884)
C10: force (-228.8, 203.2, -483.9); at (0.887, -1.346, 1.885)
O11: force (-51.8, 205.5, 142.1); at (1.505, -1.832, 0.606)
H12: force (109.7, 131.0, -73.9); at (-2.339, 1.707, -0.526)
H13: force (38.1, 12.9, -237.0); at (-1.129, 1.855, -1.886)
H14: force (-113.4, 39.0, 137.1); at (-1.266, -0.085, 0.642)
H15: force (105.9, -50.2, -12.7); at (-2.166, -0.896, -1.581)
H16: force (-56.7, -110.7, 118.7); at (-0.487, -0.597, -2.278)
H17: force (83.6, -81.5, 37.7); at (0.041, -2.060, -0.362)
H18: force (35.9, -11.9, -126.0); at (1.229, 0.520, -1.002)
H19: force (-168.9, -117.7, -3.0); at (2.504, 0.133, 1.077)
H20: force (195.2, -27.8, 44.8); at (-0.263, -1.397, 1.832)
H21: force (119.9, -65.1, 187.0); at (1.370, -1.542, 2.763)

Bond to hydrogen, length, relaxed length, force on H away from its neighbour:
C4–H12 1.132 1.086 -126.3
C4–H13 1.022 1.093 239.1
C5–H14 1.045 1.092 147.7
C6–H15 1.130 1.091 -104.2
C6–H16 1.159 1.098 -159.7
O7–H17 0.959 0.968 75.5
C8–H18 1.058 1.098 128.0
C9–H19 1.159 1.083 -200.0
C10–H20 1.152 1.081 -195.6
C10–H21 1.021 1.080 230.0

C=CC[C@@H]1CCC=C1c1ccc(C#N)cc1

Energy above the relaxed shape: 299.3 kJ/mol

C1: force (124.3, -591.5, -105.4); at (2.526, -1.245, 3.284)
C2: force (-154.2, -112.6, -147.8); at (1.972, -0.341, 2.537)
C3: force (311.2, -128.9, -21.9); at (1.210, -0.607, 1.228)
C4: force (-80.9, 531.0, -131.2); at (-0.246, -0.412, 1.310)
C5: force (-97.0, -291.8, -34.4); at (-1.010, -1.373, 2.069)
C6: force (223.2, -127.3, 85.1); at (-1.548, -2.401, 0.953)
C7: force (549.3, 496.9, 749.4); at (-1.576, -1.613, -0.304)
C8: force (-220.8, -533.2, 84.0); at (-0.837, -0.406, -0.109)
C9: force (79.2, 466.0, -148.0); at (-0.610, 0.512, -1.118)
C10: force (89.4, 91.3, -120.4); at (-0.285, 1.854, -0.781)
C11: force (-185.5, -381.1, -67.9); at (0.012, 2.872, -1.771)
C12: force (68.1, 23.1, -118.7); at (-0.207, 2.488, -3.112)
C13: force (-136.1, -469.9, 534.3); at (0.073, 3.451, -4.187)
N14: force (108.1, 432.0, -446.0); at (0.254, 4.232, -4.954)
C15: force (89.5, 427.4, 167.2); at (-0.558, 1.138, -3.529)
C16: force (-97.0, -673.0, 22.8); at (-0.736, 0.318, -2.504)
H17: force (8.9, 97.4, 53.0); at (3.011, -1.257, 4.233)
H18: force (-43.7, 303.7, 87.6); at (2.620, -2.417, 2.854)
H19: force (-26.6, 246.3, 50.0); at (1.880, 0.578, 2.981)
H20: force (-18.6, 142.4, 77.6); at (1.428, -1.674, 0.833)
H21: force (-51.2, -20.4, 7.2); at (1.683, 0.066, 0.488)
H22: force (31.7, -206.5, -34.8); at (-0.414, 0.705, 1.700)
H23: force (-22.7, 33.3, 30.3); at (-1.883, -0.967, 2.544)
H24: force (-29.2, -6.2, 14.9); at (-0.368, -1.872, 2.795)
H25: force (-44.0, -18.8, 5.5); at (-2.480, -2.847, 1.245)
H26: force (-143.2, 153.7, 21.9); at (-0.776, -3.298, 0.837)
H27: force (-382.3, -206.7, -659.0); at (-2.041, -1.866, -1.070)
H28: force (-5.7, -3.4, 44.5); at (-0.153, 2.151, 0.239)
H29: force (45.8, 127.8, 46.4); at (0.230, 3.862, -1.535)
H30: force (-15.6, -55.0, -110.5); at (-0.640, 0.933, -4.550)
H31: force (25.7, 254.1, 64.5); at (-0.926, -0.836, -2.802)

Bond to hydrogen, length, relaxed length, force on H away from its neighbour:
C1–H17 1.066 1.080 50.1
C1–H18 1.252 1.083 -317.7
C2–H19 1.025 1.085 244.9
C3–H20 1.158 1.093 -161.1
C3–H21 1.106 1.095 -39.1
C4–H22 1.195 1.094 -208.8
C5–H23 1.074 1.088 44.5
C5–H24 1.090 1.089 -4.4
C6–H25 1.074 1.089 47.5
C6–H26 1.189 1.094 -211.0
C7–H27 0.931 1.081 789.2
C10–H28 1.071 1.080 40.8
C11–H29 1.041 1.080 141.7
C15–H30 1.045 1.080 120.0
C16–H31 1.207 1.080 -262.9